Reaction thermochemistry (computed, isolated molecules, 298.15 K, machine-learned potential, ±3 kJ/mol)

reaction: type; ΔH (kJ/mol); ΔG (kJ/mol)
O=Cc1cccnc1[N+](=O)[O-] + water, O ⇌ 3-formylpyridine, O=Cc1cccnc1 + nitric acid, O[N+](=O)[O-]: reverse of the nitration of the aromatic ring with nitric acid; 101; 96